Calculated electron affinities of radicals (gas phase, 298.15 K, machine-learned potential, ±0.5 kcal/mol)

radical	anion	electron affinity (kcal/mol)
C=CC[C](Cl)S(C)(=O)=O	C=CC[C-](Cl)S(C)(=O)=O	52.6
[CH2]S(=O)(=O)C(Cl)CC=C	C=CCC(Cl)S([CH2-])(=O)=O	60.0